Proton affinities (computed, isolated molecules, 298.15 K, from a machine-learned potential, ±0.02 eV)

C=Cc1cc(C(N)=O)ccn1

ion formed	atom	proton affinity (eV)
C=Cc1cc(C(N)=O)cc[nH+]1	N	9.669
C=Cc1cc(C(N)=[OH+])ccn1	O	8.984

CSCOC(=O)CC(F)(F)F

ion formed	atom	proton affinity (eV)
C[SH+]COC(=O)CC(F)(F)F	S	8.495
CSCOC(=[OH+])CC(F)(F)F	O	8.392

N#CC1CCCCC1c1ccccc1

ion formed	atom	proton affinity (eV)
[NH+]#CC1CCCCC1c1ccccc1	N	8.628

C[Si](C)(C)c1cc(C(F)F)n[nH]1

ion formed	atom	proton affinity (eV)
C[Si](C)(C)c1cc(C(F)F)[nH+][nH]1	N	9.325